# Enthalpies of isomers (calculated, gas phase, 298.15 K, machine-learned potential, ±0.3 kcal/mol)

## C12H13N3O4S2

isomer: enthalpy above the lowest of these (kcal/mol)
- C#Cc1c(/C(=N/OC)C(N)=O)csc1C(=O)CS[C@H](N)O: 3.2
- C#Cc1c(/C(=N\OC)C(N)=O)csc1C(=O)CS[C@H](N)O: 0.0

## C4H4F2N2O

- Oc1ccnn1C(F)F: 0.0
- N#C[C@H](CC(F)F)N=O: 44.1

## C15H23N3O

- CN(C)C1(Cc2ncccc2/C=N\O)CCCCC1: 1.4
- CN(C)C1(Cc2ncccc2/C=N/O)CCCCC1: 0.0

## C11H10ClN

- C=C/C=C\C=N\c1ccc(Cl)cc1: 3.6
- C=C/C=C/C=N\c1ccc(Cl)cc1: 2.7
- C=C/C=C/C=N/c1ccc(Cl)cc1: 0.0
- C=C/C=C\C=N/c1ccc(Cl)cc1: 4.8